## Tautomers (computed, isolated molecules, 298.15 K, ±0.03 eV)

tautomer A	tautomer B	ΔH (A to B) (eV)	ΔG (A to B) (eV)	B at equilibrium (%)
COC(C=[N+]([O-])O)=NCc1ccco1	COC(C[N+](=O)[O-])=NCc1ccco1	-0.483	-0.509	>99
COC(=C=[N+]([O-])O)NCc1ccco1	COC(C[N+](=O)[O-])=NCc1ccco1	-1.651	-1.661	>99
COC(=C[N+](=O)[O-])NCc1ccco1	COC(C[N+](=O)[O-])=NCc1ccco1	0.010	-0.028	75